**Calculated isomers (gas phase, 298.15 K)**

C12H22N2O2 (±0.011 eV):

| isomer | ΔH relative to the lowest isomer listed (eV) |
| --- | --- |
| C=C[C@@H]1CCO[C@@H]2NCCC[C@@H](NC)[C@@H]2O1 | 0.000 |
| C=C[C@@H]1CCO[C@@H]2NCCC[C@H](NC)[C@@H]2O1 | 0.051 |
| C=C[C@@H]1CCO[C@@H]2NCCC[C@@H](NC)[C@H]2O1 | 0.056 |
| C=C[C@@H]1CCO[C@@H]2NCCC[C@H](NC)[C@H]2O1 | 0.067 |

C4H7FN2O (±0.008 eV):

| isomer | ΔH relative to the lowest isomer listed (eV) |
| --- | --- |
| N[C@@H]1C(=O)N[C@H]1CF | 0.000 |
| N[C@@H]1C(=O)N[C@@H]1CF | 0.001 |

C6H6O4 (±0.02 eV):

| isomer | ΔH relative to the lowest isomer listed (eV) |
| --- | --- |
| O=C1C=C(CCO)C(=O)O1 | 0.000 |
| COCC1=CC(=O)OC1=O | 0.487 |
| C=CC(=O)C(=O)OC(C)=O | 0.522 |
| O=C[C@@H]1C[C@@H](C=O)C(=O)O1 | 0.528 |
| C#CCC(C(=O)O)C(=O)O | 0.730 |
| CC#CC(C(=O)O)C(=O)O | 0.751 |
| C=CCC(=O)C(=O)C(=O)O | 0.951 |
| C#CCOC(=O)CC(=O)O | 1.232 |
| C=CC(=O)C(=O)C(=O)OC | 1.337 |
| CC#COC(=O)CC(=O)O | 1.603 |
| CC(=O)C(=O)C(=O)[C@@H]1CO1 | 2.137 |
| C#CCOC(=O)OCC=O | 2.213 |

C13H24N2 (±0.011 eV):

| isomer | ΔH relative to the lowest isomer listed (eV) |
| --- | --- |
| C1CC[C@@H]2[C@@H](C1)CN[C@@H]1CCNCC[C@@H]21 | 0.000 |
| C1CC[C@@H]2[C@H](C1)CN[C@@H]1CCNCC[C@@H]21 | 0.137 |
| C1CC[C@@H]2[C@@H](C1)CN[C@H]1CCNCC[C@@H]21 | 0.281 |
| C1CC[C@@H]2[C@@H](C1)CN[C@@H]1CCNCC[C@H]21 | 0.386 |

C17H30O4 (±0.013 eV):

| isomer | ΔH relative to the lowest isomer listed (eV) |
| --- | --- |
| O[C@@H](C1CCOCC1)[C@@H]1CCCC[C@H]2OCCCC[C@@H]2O1 | 0.000 |
| O[C@@H](C1CCOCC1)[C@@H]1CCCC[C@@H]2OCCCC[C@@H]2O1 | 0.027 |
| O[C@@H](C1CCOCC1)[C@H]1CCCC[C@@H]2OCCCC[C@@H]2O1 | 0.167 |
| O[C@@H](C1CCOCC1)[C@@H]1CCCC[C@@H]2OCCCC[C@H]2O1 | 0.223 |

C11H16ClN (±0.02 eV):

| isomer | ΔH relative to the lowest isomer listed (eV) |
| --- | --- |
| CC(C)[C@@H](N)Cc1ccc(Cl)cc1 | 0.000 |
| CC[C@@H](CN)Cc1ccc(Cl)cc1 | 0.121 |
| CN(C)CCCc1ccc(Cl)cc1 | 0.580 |